## Vibrations, calculated (gas phase, harmonic)

### C(=N/c1ccoc1)/[C@@H]1COCO1, C8H9NO3

Frequencies (harmonic, cm-1): 27, 53, 66, 98, 166, 250, 296, 338, 381, 518, 588, 606, 644, 696, 727, 740, 761, 792, 868, 882, 908, 917, 979, 994, 1024, 1044, 1056, 1091, 1092, 1126, 1156, 1200, 1211, 1236, 1263, 1271, 1273, 1310, 1347, 1360, 1405, 1411, 1425, 1528, 1540, 1548, 1614, 1707, 2978, 3030, 3050, 3112, 3131, 3151, 3269, 3281, 3294
Zero-point energy: 435.6 kJ/mol
Entropy at 298.15 K (vibrations below 60 cm^-1 counted as 60): 424.3 J/(mol K)
Rotational constants (GHz): 2.365, 0.508, 0.464

### C(=N\c1ccoc1)/[C@@H]1COCO1, C8H9NO3

Frequencies (harmonic, cm-1): 29, 30, 88, 97, 116, 221, 287, 332, 370, 500, 553, 612, 648, 690, 735, 738, 762, 809, 865, 878, 885, 940, 970, 990, 1007, 1049, 1074, 1092, 1106, 1116, 1141, 1194, 1209, 1230, 1257, 1278, 1295, 1323, 1339, 1371, 1385, 1415, 1423, 1525, 1549, 1551, 1631, 1695, 2976, 3047, 3060, 3065, 3144, 3153, 3263, 3290, 3294
Zero-point energy: 434.8 kJ/mol
Entropy at 298.15 K (vibrations below 60 cm^-1 counted as 60): 427.6 J/(mol K)
Rotational constants (GHz): 3.233, 0.391, 0.367

### CC(=O)Nc1cccc(NC(=O)CN)c1, C10H13N3O2

Frequencies (harmonic, cm-1): 30, 36, 44, 75, 84, 90, 106, 179, 205, 233, 252, 269, 323, 342, 396, 460, 486, 529, 537, 544, 584, 616, 631, 665, 696, 701, 746, 797, 818, 866, 900, 905, 924, 938, 981, 994, 1008, 1013, 1045, 1058, 1096, 1117, 1178, 1185, 1206, 1256, 1270, 1286, 1333, 1338, 1366, 1393, 1404, 1452, 1480, 1484, 1498, 1519, 1576, 1590, 1652, 1661, 1668, 1750, 1762, 3053, 3054, 3106, 3128, 3168, 3178, 3199, 3221, 3262, 3529, 3546, 3616, 3635
Zero-point energy: 600.0 kJ/mol
Entropy at 298.15 K (vibrations below 60 cm^-1 counted as 60): 517.5 J/(mol K)
Rotational constants (GHz): 1.367, 0.267, 0.224